Geometry, computed (gas phase, Å, at the energy minimum)

24
C8H12F2OS
C 0.53 -1.90 0.04
H -0.29 -4.96 0.44
H -1.23 -2.80 -0.69
H 1.34 -1.95 0.76
H -0.36 -0.74 -1.52
C -0.41 -2.84 0.02
F 0.53 -3.90 1.90
C -1.92 2.18 -0.33
F -1.63 -4.06 1.59
H 1.13 1.77 1.78
C 0.71 1.60 -0.93
C -0.43 -4.01 0.95
C 0.55 -0.76 -0.91
H 1.59 3.57 1.80
H -1.84 1.32 0.33
H 1.41 1.46 -1.77
C 1.29 2.69 1.24
H 1.30 3.67 -0.62
H -1.66 3.09 0.22
S -0.87 1.97 -1.77
O 0.65 0.43 -0.15
H -2.94 2.26 -0.70
H 1.41 -0.83 -1.59
C 1.14 2.75 -0.08
SMILES: C=C[C@@H](OC/C=C/C(F)F)SC